# Computed bond dissociation enthalpies (gas phase, 298.15 K, some bonds left out, ±2 kJ/mol)

## O=[N+]([O-])c1cccc2ccc(CO)cc12

| bond | radicals formed | bond dissociation enthalpy (kJ/mol) |
| --- | --- | --- |
| C-H | O=[N+]([O-])c1[c]ccc2ccc(CO)cc12 + [H] | 482 |
| C-H | O=[N+]([O-])c1cccc2c[c]c(CO)cc12 + [H] | 476 |
| C-H | O=[N+]([O-])c1c[c]cc2ccc(CO)cc12 + [H] | 476 |
| C-H | O=[N+]([O-])c1cc[c]c2ccc(CO)cc12 + [H] | 475 |
| C-H | O=[N+]([O-])c1cccc2[c]cc(CO)cc12 + [H] | 474 |
| C-H | O=[N+]([O-])c1cccc2ccc(CO)[c]c12 + [H] | 470 |
| O-H | [O]Cc1ccc2cccc([N+](=O)[O-])c2c1 + [H] | 441 |
| C-C | O=[N+]([O-])c1cccc2cc[c]cc12 + [CH2]O | 419 |
| C-H | O=[N+]([O-])c1cccc2ccc([CH]O)cc12 + [H] | 342 |
| C-O | [CH2]c1ccc2cccc([N+](=O)[O-])c2c1 + [OH] | 337 |
| C-N | O=[N+][O-] + OCc1ccc2ccc[c]c2c1 | 295 |

## COP(C)(=O)OCCCO

| bond | radicals formed | bond dissociation enthalpy (kJ/mol) |
| --- | --- | --- |
| O-P | CO[P](C)=O + [O]CCCO | 482 |
| O-P | C[O] + C[P](=O)OCCCO | 463 |
| O-H | COP(C)(=O)OCCC[O] + [H] | 463 |
| C-H | [CH2]P(=O)(OC)OCCCO + [H] | 436 |
| C-H | [CH2]OP(C)(=O)OCCCO + [H] | 420 |
| C-H | COP(C)(=O)OC[CH]CO + [H] | 420 |
| C-H | COP(C)(=O)O[CH]CCO + [H] | 416 |
| C-O | [CH2]CCOP(C)(=O)OC + [OH] | 415 |
| C-O | COP(C)([O])=O + [CH2]CCO | 410 |
| C-C | [CH2]OP(C)(=O)OC + [CH2]CO | 398 |
| C-H | COP(C)(=O)OCC[CH]O + [H] | 397 |
| C-P | CO[P](=O)OCCCO + [CH3] | 396 |
| C-C | [CH2]COP(C)(=O)OC + [CH2]O | 389 |
| C-O | [CH3] + CP([O])(=O)OCCCO | 384 |

## O=[N+]([O-])COCS

| bond | radicals formed | bond dissociation enthalpy (kJ/mol) |
| --- | --- | --- |
| C-H | O=[N+]([O-])CO[CH]S + [H] | 405 |
| C-H | O=[N+]([O-])[CH]OCS + [H] | 392 |
| S-H | O=[N+]([O-])COC[S] + [H] | 365 |
| C-O | [CH2][N+](=O)[O-] + [O]CS | 362 |
| C-O | [O]C[N+](=O)[O-] + [CH2]S | 342 |
| C-S | [CH2]OC[N+](=O)[O-] + [SH] | 313 |
| C-N | O=[N+][O-] + [CH2]OCS | 248 |

## CC(O)N=[N+]=[N-]

| bond | radicals formed | bond dissociation enthalpy (kJ/mol) |
| --- | --- | --- |
| O-H | CC([O])N=[N+]=[N-] + [H] | 446 |
| C-H | [CH2]C(O)N=[N+]=[N-] + [H] | 432 |
| C-H | C[C](O)N=[N+]=[N-] + [H] | 384 |
| C-O | C[CH]N=[N+]=[N-] + [OH] | 380 |
| C-C | [CH3] + [N-]=[N+]=N[CH]O | 356 |
| C-N | C[CH]O + [N]=[N+]=[N-] | 308 |

## C#CC1CN(S)CCO1

| bond | radicals formed | bond dissociation enthalpy (kJ/mol) |
| --- | --- | --- |
| C-H | [C]#CC1CN(S)CCO1 + [H] | 556 |
| C-C | [C]#C + SN1C[CH]OCC1 | 502 |
| C-H | C#CC1CN(S)C[CH]O1 + [H] | 406 |
| C-H | C#CC1[CH]N(S)CCO1 + [H] | 398 |
| C-H | C#CC1CN(S)[CH]CO1 + [H] | 396 |
| C-H | C#C[C]1CN(S)CCO1 + [H] | 361 |
| S-H | C#CC1CN([S])CCO1 + [H] | 295 |
| N-S | C#CC1C[N]CCO1 + [SH] | 260 |

## CS(=O)(=O)c1nnoc1C=O

| bond | radicals formed | bond dissociation enthalpy (kJ/mol) |
| --- | --- | --- |
| C-H | [CH2]S(=O)(=O)c1nnoc1C=O + [H] | 439 |
| C-H | CS(=O)(=O)c1nnoc1[C]=O + [H] | 392 |
| C-S | C[S](=O)=O + O=Cc1[c]nno1 | 356 |
| C-S | [CH3] + O=Cc1onnc1[S](=O)=O | 316 |

## COC(=O)c1cnc(S(C)(=O)=O)nc1

| bond | radicals formed | bond dissociation enthalpy (kJ/mol) |
| --- | --- | --- |
| C-H | COC(=O)c1[c]nc(S(C)(=O)=O)nc1 + [H] | 456 |
| C-C | CO[C]=O + CS(=O)(=O)c1nc[c]cn1 | 453 |
| C-H | [CH2]S(=O)(=O)c1ncc(C(=O)OC)cn1 + [H] | 440 |
| C-O | C[O] + CS(=O)(=O)c1ncc([C]=O)cn1 | 429 |
| C-H | [CH2]OC(=O)c1cnc(S(C)(=O)=O)nc1 + [H] | 418 |
| C-O | [CH3] + CS(=O)(=O)c1ncc(C([O])=O)cn1 | 381 |
| C-S | COC(=O)c1cnc([S](=O)=O)nc1 + [CH3] | 311 |
| C-S | COC(=O)c1cn[c]nc1 + C[S](=O)=O | 307 |

## O=[N+]([O-])COCO

| bond | radicals formed | bond dissociation enthalpy (kJ/mol) |
| --- | --- | --- |
| O-H | [O]COC[N+](=O)[O-] + [H] | 441 |
| C-O | [CH2]OC[N+](=O)[O-] + [OH] | 421 |
| C-H | O=[N+]([O-])CO[CH]O + [H] | 413 |
| C-H | O=[N+]([O-])[CH]OCO + [H] | 385 |
| C-O | [O]C[N+](=O)[O-] + [CH2]O | 382 |
| C-O | [CH2][N+](=O)[O-] + [O]CO | 359 |
| C-N | O=[N+][O-] + [CH2]OCO | 250 |